## Enthalpies of isomers, computed (isolated molecules, 298.15 K)

### C8H16O4SSi (±0.01 eV)

isomer: relative enthalpy (eV)
- C[Si](C)(C)C(=O)/C=C/[C@H](O)S(C)(=O)=O: 0.020
- C[Si](C)(C)C(=O)/C=C\[C@H](O)S(C)(=O)=O: 0.000

### C7H11BrO (±0.008 eV)

- O[C@H](/C=C/Br)C1CCC1: 0.005
- O[C@H](/C=C\Br)C1CCC1: 0.000

### C9H12O3S (±0.02 eV)

- C[S@](=O)COCOc1ccccc1: 1.522
- COc1ccc(CS(C)(=O)=O)cc1: 0.524
- CS(=O)(=O)OCCc1ccccc1: 0.050
- Cc1ccc(COS(C)(=O)=O)cc1: 0.000

### C9H14 (±0.018 eV)

- C#CCCCCC1CC1: 1.146
- C#CCCCC1CCC1: 1.046
- C#CCCCCCC=C: 0.888
- CC#CCCC1CCC1: 0.874
- C#CCCCCC(=C)C: 0.726
- C=CC/C=C/CC1CC1: 0.647
- C=C(C)CCCC#CC: 0.557
- C1C[C@H]2C[C@H]2[C@@H]2CC[C@H]12: 0.000

### C18H26N4S (±0.014 eV)

- c1nc2cc(NC[C@]34CCSCCC[C@@H]3CCCN4)ccc2[nH]1: 0.111
- c1nc2cc(NC[C@]34CCSCCC[C@H]3CCCN4)ccc2[nH]1: 0.000

### C8H5BrF4N2O (±0.011 eV)

- FC(F)O/N=C\c1cc(Br)nc(C(F)F)c1: 0.096
- FC(F)O/N=C/c1cc(Br)nc(C(F)F)c1: 0.000

### C19H30N4O (±0.015 eV)

- CNC[C@H]1C[C@H](C)[C@@H](N)CCC[C@]1(N)Oc1cccc(C#CN)c1: 0.148
- CNC[C@H]1C[C@H](C)[C@H](N)CCC[C@@]1(N)Oc1cccc(C#CN)c1: 0.128
- CNC[C@H]1C[C@H](C)[C@H](N)CCC[C@]1(N)Oc1cccc(C#CN)c1: 0.096
- CNC[C@H]1C[C@H](C)[C@@H](N)CCC[C@@]1(N)Oc1cccc(C#CN)c1: 0.000

### C14H12N2O4S2 (±0.014 eV)

- N#C[C@H]1C[C@@]1(Oc1cccc(Oc2ccsc2)c1)S(N)(=O)=O: 0.049
- N#C[C@H]1C[C@]1(Oc1cccc(Oc2ccsc2)c1)S(N)(=O)=O: 0.000